Isomers, computed (isolated molecules, 298.15 K, ±0.4 kcal/mol)

C15H17BrFN5OS

| isomer | ΔH relative to the lowest isomer listed (kcal/mol) |
| --- | --- |
| Cc1cc(Br)cc(/N=C/N(CNC(C)C)C(=O)c2nsc(F)n2)c1 | 0.0 |
| Cc1cc(Br)cc(/N=C\N(CNC(C)C)C(=O)c2nsc(F)n2)c1 | 6.8 |

C9H13NO

| isomer | ΔH relative to the lowest isomer listed (kcal/mol) |
| --- | --- |
| NCc1cccc(CCO)c1 | 0.0 |
| CCOc1ccccc1NC | 6.0 |
| C#CN1CCC(C(C)=O)CC1 | 43.5 |